Calculated enthalpies of homolysis (gas phase, 298.15 K, from a machine-learned potential, ±0.03 eV):

**O=CCC(CF)COc1ccccc1**

bond	radicals formed	enthalpy of homolysis (eV)
C-C	[CH]=O (formyl radical) + [CH2]C(CF)COc1ccccc1	3.660
C-C	[CH2]C=O + FC[CH]COc1ccccc1	3.663
C-C	O=CC[CH]COc1ccccc1 + [CH2]F	3.997
C-F	[CH2]C(CC=O)COc1ccccc1 + [F] (fluorine atom)	4.922
C-C	O=CC[CH]CF + [CH2]Oc1ccccc1	3.827
C-O	[CH2]C(CF)CC=O + [O]c1ccccc1 (phenoxy radical)	2.957
C-O	[O]CC(CF)CC=O + [c]1ccccc1 (phenyl radical)	4.417
C-H	O=[C]CC(CF)COc1ccccc1 + [H] (hydrogen atom)	3.894
C-H	O=C[CH]C(CF)COc1ccccc1 + [H] (hydrogen atom)	3.994
C-H	O=CC[C](CF)COc1ccccc1 + [H] (hydrogen atom)	4.324
C-H	O=CCC([CH]F)COc1ccccc1 + [H] (hydrogen atom)	4.351
C-H	O=CCC([CH]Oc1ccccc1)CF + [H] (hydrogen atom)	4.191
C-H	O=CCC(CF)COc1[c]cccc1 + [H] (hydrogen atom)	4.886
C-H	O=CCC(CF)COc1c[c]ccc1 + [H] (hydrogen atom)	4.878
C-H	O=CCC(CF)COc1cc[c]cc1 + [H] (hydrogen atom)	4.931

**O=CCC(CO)Cc1ccc(F)cc1**

bond	radicals formed	enthalpy of homolysis (eV)
C-C	[CH]=O (formyl radical) + [CH2]C(CO)Cc1ccc(F)cc1	3.674
C-C	[CH2]C=O + OC[CH]Cc1ccc(F)cc1	3.599
C-C	O=CC[CH]Cc1ccc(F)cc1 + [CH2]O	3.753
C-O	[CH2]C(CC=O)Cc1ccc(F)cc1 + [OH] (hydroxyl radical)	4.127
C-C	O=CC[CH]CO + [CH2]c1ccc(F)cc1	3.314
C-C	[CH2]C(CO)CC=O + Fc1cc[c]cc1	4.523
C-F	O=CCC(CO)Cc1cc[c]cc1 + [F] (fluorine atom)	5.482
C-H	O=[C]CC(CO)Cc1ccc(F)cc1 + [H] (hydrogen atom)	3.871
C-H	O=C[CH]C(CO)Cc1ccc(F)cc1 + [H] (hydrogen atom)	3.966
C-H	O=CC[C](CO)Cc1ccc(F)cc1 + [H] (hydrogen atom)	4.173
C-H	O=CCC([CH]O)Cc1ccc(F)cc1 + [H] (hydrogen atom)	4.138
O-H	[O]CC(CC=O)Cc1ccc(F)cc1 + [H] (hydrogen atom)	4.539
C-H	O=CCC([CH]c1ccc(F)cc1)CO + [H] (hydrogen atom)	3.888
C-H	O=CCC(CO)Cc1[c]cc(F)cc1 + [H] (hydrogen atom)	4.898
C-H	O=CCC(CO)Cc1c[c]c(F)cc1 + [H] (hydrogen atom)	4.983

**O=CCC(COC(F)(F)F)c1ccc(F)cc1**

bond	radicals formed	enthalpy of homolysis (eV)
C-C	[CH]=O (formyl radical) + [CH2]C(COC(F)(F)F)c1ccc(F)cc1	3.630
C-C	[CH2]C=O + Fc1ccc([CH]COC(F)(F)F)cc1	3.128
C-C	O=CC[CH]c1ccc(F)cc1 + [CH2]OC(F)(F)F	3.430
C-O	[CH2]C(CC=O)c1ccc(F)cc1 + [O]C(F)(F)F	4.306
C-O	[O]CC(CC=O)c1ccc(F)cc1 + F[C](F)F	4.510
C-F	O=CCC(CO[C](F)F)c1ccc(F)cc1 + [F] (fluorine atom)	5.561
C-C	O=CC[CH]COC(F)(F)F + Fc1cc[c]cc1	4.461
C-F	O=CCC(COC(F)(F)F)c1cc[c]cc1 + [F] (fluorine atom)	5.488
C-H	O=[C]CC(COC(F)(F)F)c1ccc(F)cc1 + [H] (hydrogen atom)	3.890
C-H	O=C[CH]C(COC(F)(F)F)c1ccc(F)cc1 + [H] (hydrogen atom)	3.995
C-H	O=CC[C](COC(F)(F)F)c1ccc(F)cc1 + [H] (hydrogen atom)	3.888
C-H	O=CCC([CH]OC(F)(F)F)c1ccc(F)cc1 + [H] (hydrogen atom)	4.287
C-H	O=CCC(COC(F)(F)F)c1[c]cc(F)cc1 + [H] (hydrogen atom)	4.887
C-H	O=CCC(COC(F)(F)F)c1c[c]c(F)cc1 + [H] (hydrogen atom)	4.999

**O=CCC(Cc1ccccc1)CC1CC1**

bond	radicals formed	enthalpy of homolysis (eV)
C-C	[CH]=O (formyl radical) + [CH2]C(Cc1ccccc1)CC1CC1	3.643
C-C	[CH2]C=O + [CH](Cc1ccccc1)CC1CC1	3.555
C-C	O=CC[CH]CC1CC1 + [CH2]c1ccccc1 (benzyl radical)	3.321
C-C	[CH2]C(CC=O)CC1CC1 + [c]1ccccc1 (phenyl radical)	4.486
C-C	O=CC[CH]Cc1ccccc1 + [CH2]C1CC1	3.693
C-C	[CH2]C(CC=O)Cc1ccccc1 + [CH]1CC1	4.272
C-H	O=[C]CC(Cc1ccccc1)CC1CC1 + [H] (hydrogen atom)	3.851
C-H	O=C[CH]C(Cc1ccccc1)CC1CC1 + [H] (hydrogen atom)	3.949
C-H	O=CC[C](Cc1ccccc1)CC1CC1 + [H] (hydrogen atom)	4.217
C-H	O=CCC([CH]c1ccccc1)CC1CC1 + [H] (hydrogen atom)	3.835
C-H	O=CCC(Cc1[c]cccc1)CC1CC1 + [H] (hydrogen atom)	4.859
C-H	O=CCC(Cc1c[c]ccc1)CC1CC1 + [H] (hydrogen atom)	4.876
C-H	O=CCC(Cc1cc[c]cc1)CC1CC1 + [H] (hydrogen atom)	4.896
C-H	O=CCC([CH]C1CC1)Cc1ccccc1 + [H] (hydrogen atom)	4.176
C-H	O=CCC(C[C]1CC1)Cc1ccccc1 + [H] (hydrogen atom)	4.582
C-H	O=CCC(Cc1ccccc1)CC1[CH]C1 + [H] (hydrogen atom)	4.701